# Electron affinities of radicals, computed (isolated molecules, 298.15 K, ±2 kJ/mol)

{"radical": "N[N]C(O)c1cnns1", "anion": "N[N-]C(O)c1cnns1", "electron_affinity_kj_per_mol": 131}
{"radical": "CN(C)c1cscc1[O]", "anion": "CN(C)c1cscc1[O-]", "electron_affinity_kj_per_mol": 190}
{"radical": "COC(C)(C)C[S]", "anion": "COC(C)(C)C[S-]", "electron_affinity_kj_per_mol": 207}
{"radical": "NC1COC([O])C1", "anion": "NC1COC([O-])C1", "electron_affinity_kj_per_mol": 242}
{"radical": "NNC([O])c1cnns1", "anion": "NNC([O-])c1cnns1", "electron_affinity_kj_per_mol": 321}